Calculated reaction thermochemistry (gas phase, 298.15 K, ±0.8 kcal/mol)

reaction: heat of reaction (kcal/mol); Gibbs energy of reaction (kcal/mol)
CS(=O)(=O)N1CCN(S(C)(=O)=O)CC1 + chlorine (ClCl) = CS(=O)(=O)N1CCN(S(=O)(=O)CCl)CC1 + hydrogen chloride (Cl): -23.0; -22.7
CS(=O)(=O)N1CCN(S(C)(=O)=O)CC1 + chlorine (ClCl) = CS(=O)(=O)N1CCN(S(C)(=O)=O)C(Cl)C1 + hydrogen chloride (Cl): -31.2; -30.9
CS(=O)(=O)N1CCN(S)CC1 + chlorine (ClCl) = O=S(=O)(CCl)N1CCN(S)CC1 + hydrogen chloride (Cl): -22.3; -21.6
CS(=O)(=O)N1CCN(S)CC1 + chlorine (ClCl) = CS(=O)(=O)N1CCN(S)C(Cl)C1 + hydrogen chloride (Cl): -32.2; -31.5